# Calculated vibrations (isolated molecules, harmonic)

## CC(C)/C=C\[C@@H]1C[C@H]1C=O, C9H14O

Vibrational wavenumbers, cm⁻¹: 22, 38, 75, 136, 149, 223, 232, 250, 257, 302, 348, 386, 404, 554, 618, 694, 763, 812, 819, 853, 900, 931, 932, 957, 975, 997, 1030, 1045, 1081, 1097, 1110, 1132, 1139, 1196, 1207, 1228, 1288, 1314, 1344, 1351, 1400, 1402, 1418, 1425, 1463, 1486, 1494, 1496, 1510, 1517, 1711, 1756, 2947, 3027, 3030, 3059, 3100, 3107, 3114, 3117, 3124, 3145, 3146, 3188, 3194, 3246
Zero-point energy: 549 kJ/mol
Entropy at 298.15 K (vibrations below 60 cm^-1 counted as 60): 438.8 J/(mol K)
Rotational constants (GHz): 2.367, 0.613, 0.561

## CC(C)/C=C\[C@@H]1C[C@@H]1CF, C9H15F

Vibrational wavenumbers, cm⁻¹: 30, 56, 80, 120, 157, 216, 232, 258, 274, 318, 364, 375, 432, 488, 592, 654, 748, 796, 835, 858, 861, 933, 953, 973, 974, 995, 1012, 1040, 1048, 1072, 1117, 1136, 1138, 1188, 1193, 1201, 1230, 1270, 1289, 1336, 1348, 1360, 1386, 1399, 1416, 1448, 1454, 1494, 1497, 1504, 1509, 1513, 1518, 1698, 3026, 3028, 3056, 3059, 3098, 3104, 3111, 3112, 3125, 3128, 3136, 3152, 3154, 3173, 3232
Zero-point energy: 581 kJ/mol
Entropy at 298.15 K (vibrations below 60 cm^-1 counted as 60): 437.9 J/(mol K)
Rotational constants (GHz): 1.857, 0.896, 0.697